Computed conformers (isolated molecules, atoms numbered as in the SMILES, hydrogens last, ±0.4 kJ/mol):

O=C(O)N(C1CCC1)C(F)(F)F

{"conformer": "1", "shape": "O1-C2-O3-H13 0°; O1-C2-N4-C5 0°; C2-N4-C5-C6 -124°; C2-N4-C9-F10 -61°", "delta_e_kj_per_mol": 0.00}
{"conformer": "2", "shape": "O1-C2-O3-H13 0°; O1-C2-N4-C5 1°; C2-N4-C5-C6 55°; C2-N4-C9-F10 -61°", "delta_e_kj_per_mol": 0.32}
{"conformer": "3", "shape": "O1-C2-O3-H13 3°; O1-C2-N4-C5 3°; C2-N4-C5-C6 43°; C2-N4-C9-F10 166°", "delta_e_kj_per_mol": 3.12}
{"conformer": "4", "shape": "O1-C2-O3-H13 0°; O1-C2-N4-C5 179°; C2-N4-C5-C6 124°; C2-N4-C9-F10 -61°", "delta_e_kj_per_mol": 4.98}
{"conformer": "5", "shape": "O1-C2-O3-H13 0°; O1-C2-N4-C5 -180°; C2-N4-C5-C6 56°; C2-N4-C9-F10 -61°", "delta_e_kj_per_mol": 6.85}

O=C(O)N([C@H]1CO1)[C@H]1CO1

{"conformer": "1", "shape": "O1-C2-O3-H11 0°; O1-C2-N4-C5 -174°; C2-N4-C5-C6 -162°; C2-N4-C8-C9 45°", "delta_e_kj_per_mol": 0.00}
{"conformer": "2", "shape": "O1-C2-O3-H11 1°; O1-C2-N4-C5 -178°; C2-N4-C5-C6 58°; C2-N4-C8-C9 43°", "delta_e_kj_per_mol": 1.13}
{"conformer": "3", "shape": "O1-C2-O3-H11 1°; O1-C2-N4-C5 7°; C2-N4-C5-C6 -179°; C2-N4-C8-C9 57°", "delta_e_kj_per_mol": 2.86}
{"conformer": "4", "shape": "O1-C2-O3-H11 -1°; O1-C2-N4-C5 -3°; C2-N4-C5-C6 -152°; C2-N4-C8-C9 -143°", "delta_e_kj_per_mol": 5.38}
{"conformer": "5", "shape": "O1-C2-O3-H11 -166°; O1-C2-N4-C5 -3°; C2-N4-C5-C6 66°; C2-N4-C8-C9 -129°; hydrogen bond O3-H···O10 1.88 Å", "delta_e_kj_per_mol": 10.21}

17
O=C(O)N([C@H]1CO1)[C@H]1CO1 conformer 1, 0.00 kJ/mol
O -1.1676 -1.8073 1.3765
C -0.9068 -0.6325 1.2904
O -1.4473 0.3055 2.0960
N -0.0361 -0.0624 0.3988
C 0.2685 1.3310 0.4840
C 0.8529 2.0331 -0.6543
O -0.5181 2.2236 -0.2828
C 0.6513 -0.8775 -0.5458
C -0.0520 -1.9155 -1.2826
O 0.3238 -0.6866 -1.9169
H -2.0316 -0.1785 2.6895
H 0.4629 1.6735 1.4900
H 1.5017 2.8782 -0.4655
H 0.9963 1.5062 -1.5869
H 1.7160 -0.9639 -0.3677
H 0.4969 -2.7887 -1.6075
H -1.1108 -2.0383 -1.1152

17
O=C(O)N([C@H]1CO1)[C@H]1CO1 conformer 2, 1.13 kJ/mol
O 2.1714 0.2697 -0.8982
C 0.9838 0.0919 -1.0207
O 0.3808 -0.0250 -2.2264
N 0.0862 -0.0153 0.0015
C -1.3086 -0.2655 -0.1867
C -1.7527 -1.4520 -0.8997
O -1.8026 -1.3856 0.5301
C 0.4813 0.2334 1.3505
C 1.3308 1.3662 1.6752
O -0.0795 1.4018 1.9363
H 1.0981 0.0491 -2.8653
H -1.9386 0.6120 -0.1201
H -1.0058 -2.1229 -1.2991
H -2.7140 -1.4392 -1.3951
H 0.4428 -0.6379 1.9900
H 1.9595 1.3125 2.5535
H 1.6669 2.0069 0.8741

17
O=C(O)N([C@H]1CO1)[C@H]1CO1 conformer 3, 2.86 kJ/mol
O 1.4513 1.6517 1.5731
C 0.7605 0.6753 1.4190
O 0.3432 -0.1011 2.4433
N 0.3288 0.2107 0.2050
C 0.8721 0.8583 -0.9463
C 0.4728 0.4748 -2.2957
O 0.0167 1.6975 -1.6991
C -0.4269 -0.9909 0.0601
C -1.6903 -1.1585 0.7624
O -1.6568 -0.8795 -0.6393
H 0.7036 0.3214 3.2309
H 1.8493 1.2763 -0.7546
H 1.1843 0.5937 -3.1024
H -0.2991 -0.2682 -2.4374
H 0.1539 -1.8604 -0.2249
H -2.0149 -2.1552 1.0286
H -2.0485 -0.3460 1.3774

17
O=C(O)N([C@H]1CO1)[C@H]1CO1 conformer 4, 5.38 kJ/mol
O 2.7688 0.2395 0.3855
C 1.8788 0.1173 -0.4163
O 2.0592 0.0844 -1.7505
N 0.5510 -0.0089 -0.0911
C 0.2603 -0.0452 1.3021
C -0.9146 -0.7521 1.7959
O 0.3932 -1.3016 1.9535
C -0.4372 -0.0194 -1.1166
C -1.7259 0.6283 -0.9022
O -0.7336 1.2257 -1.7355
H 3.0069 0.1929 -1.8848
H 0.6868 0.7746 1.8627
H -1.5467 -1.2812 1.0945
H -1.3917 -0.4127 2.7062
H -0.3508 -0.8361 -1.8197
H -2.6003 0.2499 -1.4157
H -1.9041 1.1446 0.0320

O=C(O)N(CCO)[C@H]1CO1

{"conformer": "1", "shape": "O1-C2-O3-H11 1°; O1-C2-N4-C5 -174°; C2-N4-C5-C6 -89°; N4-C5-C6-O7 -71°; C5-C6-O7-H16 49°; hydrogen bond O7-H···O10 1.96 Å", "delta_e_kj_per_mol": 0.00}
{"conformer": "2", "shape": "O1-C2-O3-H11 2°; O1-C2-N4-C5 10°; C2-N4-C5-C6 -79°; N4-C5-C6-O7 82°; C5-C6-O7-H16 -33°; hydrogen bond O7-H···O1 1.91 Å", "delta_e_kj_per_mol": 4.14}
{"conformer": "3", "shape": "O1-C2-O3-H11 -1°; O1-C2-N4-C5 -174°; C2-N4-C5-C6 79°; N4-C5-C6-O7 62°; C5-C6-O7-H16 -175°", "delta_e_kj_per_mol": 7.54}
{"conformer": "4", "shape": "O1-C2-O3-H11 0°; O1-C2-N4-C5 5°; C2-N4-C5-C6 86°; N4-C5-C6-O7 180°; C5-C6-O7-H16 73°", "delta_e_kj_per_mol": 8.16}
{"conformer": "5", "shape": "O1-C2-O3-H11 -1°; O1-C2-N4-C5 -8°; C2-N4-C5-C6 -80°; N4-C5-C6-O7 -63°; C5-C6-O7-H16 172°", "delta_e_kj_per_mol": 9.86}

19
O=C(O)N(CCO)[C@H]1CO1 conformer 1, 0.00 kJ/mol
O 0.8097 -2.4611 -0.3933
C 1.0158 -1.3656 0.0749
O 1.8789 -1.1618 1.0978
N 0.4446 -0.1959 -0.3282
C 0.8493 1.1041 0.2145
C 0.0707 1.4956 1.4584
O -1.2684 1.8419 1.1909
C -0.4951 -0.2060 -1.3910
C -1.5616 -1.1922 -1.4320
O -1.8343 0.1657 -1.0478
H 2.2363 -2.0345 1.2943
H 0.6739 1.8459 -0.5655
H 1.9132 1.0768 0.4349
H 0.1394 0.6842 2.1893
H 0.5359 2.3794 1.8939
H -1.6620 1.1575 0.6363
H -0.1521 0.2650 -2.3044
H -1.6223 -1.9160 -0.6342
H -1.9721 -1.4828 -2.3888

19
O=C(O)N(CCO)[C@H]1CO1 conformer 2, 4.14 kJ/mol
O 1.7749 -1.3393 -0.7081
C 0.5961 -1.0896 -0.8738
O -0.2407 -1.9425 -1.5022
N -0.0175 0.0421 -0.4679
C 0.7883 1.1608 0.0330
C 1.2641 0.9864 1.4667
O 2.4143 0.1797 1.5863
C -1.4026 0.2830 -0.7131
C -2.4111 -0.5473 -0.0734
O -2.1171 0.7725 0.4052
H 0.3012 -2.7094 -1.7183
H 1.6473 1.3059 -0.6226
H 0.1492 2.0402 -0.0238
H 1.5259 1.9683 1.8622
H 0.4345 0.5942 2.0630
H 2.3794 -0.4935 0.8954
H -1.6282 0.7982 -1.6402
H -3.3793 -0.6618 -0.5409
H -2.0788 -1.3479 0.5723

19
O=C(O)N(CCO)[C@H]1CO1 conformer 3, 7.54 kJ/mol
O -1.7757 0.8381 1.6446
C -1.0974 -0.0605 1.2008
O -1.3759 -1.3682 1.4434
N 0.0099 0.0769 0.4311
C 0.6982 -1.0563 -0.1738
C 0.0140 -1.5731 -1.4188
O 0.0228 -0.5240 -2.3770
C 0.3994 1.3864 0.0176
C 0.6961 2.3902 1.0241
O 1.7466 1.7188 0.3113
H -2.1573 -1.3460 2.0057
H 0.7798 -1.8561 0.5574
H 1.7017 -0.7146 -0.4210
H 0.5638 -2.4446 -1.7855
H -1.0069 -1.8783 -1.1804
H -0.4725 -0.8050 -3.1469
H 0.0816 1.6652 -0.9781
H 0.6003 2.1148 2.0642
H 0.5716 3.4364 0.7812

19
O=C(O)N(CCO)[C@H]1CO1 conformer 4, 8.16 kJ/mol
O 1.0884 0.3595 -2.3793
C 0.3429 -0.4193 -1.8314
O -0.4520 -1.2749 -2.5106
N 0.2171 -0.5573 -0.4785
C 0.9684 0.3792 0.3456
C 0.2209 1.6849 0.5800
O 0.9859 2.5585 1.3910
C -0.8010 -1.3834 0.0649
C -1.1658 -1.3458 1.4750
O -2.0198 -0.7633 0.4797
H -0.2743 -1.0943 -3.4396
H 1.9027 0.5854 -0.1714
H 1.2040 -0.0976 1.2939
H -0.0240 2.1376 -0.3831
H -0.7119 1.5036 1.1096
H 1.7111 2.8996 0.8648
H -0.9474 -2.2940 -0.4948
H -1.5479 -2.2438 1.9427
H -0.6972 -0.6344 2.1416

O=C(O)N(CCO)[N+](=O)[O-]

{"conformer": "1", "shape": "O1-C2-O3-H11 179°; O1-C2-N4-C5 -4°; C2-N4-C5-C6 -89°; N4-C5-C6-O7 49°; C5-C6-O7-H16 47°; hydrogen bond O3-H···O9 1.64 Å", "delta_e_kj_per_mol": 0.00}
{"conformer": "2", "shape": "O1-C2-O3-H11 -179°; O1-C2-N4-C5 4°; C2-N4-C5-C6 80°; N4-C5-C6-O7 52°; C5-C6-O7-H16 62°; hydrogen bond O3-H···O10 1.64 Å", "delta_e_kj_per_mol": 3.21}
{"conformer": "3", "shape": "O1-C2-O3-H11 178°; O1-C2-N4-C5 9°; C2-N4-C5-C6 103°; N4-C5-C6-O7 -55°; C5-C6-O7-H16 174°; hydrogen bond O3-H···O9 1.63 Å", "delta_e_kj_per_mol": 8.11}
{"conformer": "4", "shape": "O1-C2-O3-H11 180°; O1-C2-N4-C5 0°; C2-N4-C5-C6 -88°; N4-C5-C6-O7 -178°; C5-C6-O7-H16 -175°; hydrogen bond O3-H···O10 1.64 Å", "delta_e_kj_per_mol": 8.35}
{"conformer": "5", "shape": "O1-C2-O3-H11 5°; O1-C2-N4-C5 16°; C2-N4-C5-C6 -88°; N4-C5-C6-O7 78°; C5-C6-O7-H16 -28°; hydrogen bond O7-H···O1 1.99 Å", "delta_e_kj_per_mol": 23.52}

16
O=C(O)N(CCO)[N+](=O)[O-] conformer 1, 0.00 kJ/mol
O -1.0620 -1.9654 -0.0771
C -1.4326 -0.8409 -0.2613
O -2.6856 -0.4609 -0.2342
N -0.4462 0.1571 -0.5600
C 0.9632 -0.2381 -0.5426
C 1.5945 -0.0889 0.8328
O 0.8167 -0.6796 1.8501
N -0.7029 1.5100 -0.6179
O -1.8768 1.8906 -0.6215
O 0.2550 2.2459 -0.6849
H -2.7229 0.5062 -0.3979
H 1.4953 0.3575 -1.2785
H 0.9634 -1.2775 -0.8548
H 2.5995 -0.5180 0.7843
H 1.6888 0.9623 1.0945
H 0.5524 -1.5604 1.5690

16
O=C(O)N(CCO)[N+](=O)[O-] conformer 2, 3.21 kJ/mol
O -1.9289 1.1461 -0.8245
C -0.8851 0.8465 -1.3256
O -0.6630 0.7942 -2.6168
N 0.2102 0.5400 -0.4481
C -0.0626 0.5206 0.9905
C -0.7240 -0.7803 1.4157
O -0.0102 -1.9201 0.9831
N 1.4367 0.0672 -0.8620
O 2.2321 -0.2535 -0.0077
O 1.6692 0.0220 -2.0724
H 0.2639 0.5073 -2.7607
H -0.7265 1.3567 1.1881
H 0.8810 0.6795 1.5007
H -1.7080 -0.8531 0.9599
H -0.8491 -0.7634 2.5017
H 0.8644 -1.9098 1.3781

16
O=C(O)N(CCO)[N+](=O)[O-] conformer 3, 8.11 kJ/mol
O 0.7139 2.2151 -0.7992
C -0.3448 1.7251 -0.5511
O -1.4392 2.4015 -0.2908
N -0.4514 0.2843 -0.5458
C 0.7706 -0.5138 -0.6511
C 1.1934 -1.1011 0.6790
O 1.3146 -0.0243 1.5902
N -1.6168 -0.4123 -0.3496
O -2.6682 0.2118 -0.1728
O -1.5423 -1.6221 -0.3751
H -2.1760 1.7677 -0.1582
H 0.6194 -1.2990 -1.3864
H 1.5207 0.1855 -1.0031
H 2.1496 -1.6084 0.5252
H 0.4640 -1.8336 1.0257
H 1.4925 -0.3763 2.4630

16
O=C(O)N(CCO)[N+](=O)[O-] conformer 4, 8.35 kJ/mol
O 0.9373 -1.7049 -1.3408
C 1.4309 -0.6703 -1.0032
O 2.4983 -0.1365 -1.5494
N 0.8189 0.0433 0.0846
C -0.3682 -0.5358 0.7135
C -1.6400 -0.1167 0.0039
O -2.6938 -0.7067 0.7405
N 1.1719 1.3161 0.4824
O 0.4570 1.8578 1.2934
O 2.1913 1.8226 0.0031
H 2.6907 0.7113 -1.0949
H -0.2472 -1.6114 0.6563
H -0.3932 -0.2224 1.7514
H -1.6145 -0.4811 -1.0254
H -1.7196 0.9735 -0.0016
H -3.5199 -0.5389 0.2860

O=C(O)N(CCl)C1CC1

{"conformer": "1", "shape": "O1-C2-O3-H10 0°; O1-C2-N4-C5 -15°; C2-N4-C5-Cl6 -87°; C2-N4-C7-C8 -142°", "delta_e_kj_per_mol": 0.00}
{"conformer": "2", "shape": "O1-C2-O3-H10 -1°; O1-C2-N4-C5 163°; C2-N4-C5-Cl6 -81°; C2-N4-C7-C8 -140°", "delta_e_kj_per_mol": 1.40}
{"conformer": "3", "shape": "O1-C2-O3-H10 0°; O1-C2-N4-C5 0°; C2-N4-C5-Cl6 -89°; C2-N4-C7-C8 141°", "delta_e_kj_per_mol": 4.39}
{"conformer": "4", "shape": "O1-C2-O3-H10 -1°; O1-C2-N4-C5 -180°; C2-N4-C5-Cl6 -86°; C2-N4-C7-C8 70°", "delta_e_kj_per_mol": 6.10}
{"conformer": "5", "shape": "O1-C2-O3-H10 -178°; O1-C2-N4-C5 -15°; C2-N4-C5-Cl6 -87°; C2-N4-C7-C8 -144°", "delta_e_kj_per_mol": 15.63}

17
O=C(O)N(CCl)C1CC1 conformer 1, 0.00 kJ/mol
O 1.1148 -2.4027 -1.0328
C 1.0702 -1.2441 -0.6985
O 2.1419 -0.4280 -0.7161
N -0.0546 -0.6049 -0.2296
C -1.2882 -1.2770 -0.4423
Cl -2.0118 -0.8914 -2.0568
C -0.0932 0.8243 -0.0799
C -0.8232 1.3689 1.1126
C 0.6753 1.4495 1.0367
H 2.8646 -0.9790 -1.0372
H -2.0204 -0.9550 0.2872
H -1.1319 -2.3469 -0.4259
H -0.1771 1.3761 -1.0067
H -1.4012 2.2683 0.9711
H -1.2411 0.6551 1.8064
H 1.2396 0.7813 1.6673
H 1.1361 2.4053 0.8445

17
O=C(O)N(CCl)C1CC1 conformer 2, 1.40 kJ/mol
O -0.7456 -1.2404 1.9021
C -1.0633 -0.2407 1.3108
O -2.0486 0.5850 1.7272
N -0.4581 0.2253 0.1663
C -1.1026 1.1925 -0.6496
Cl -2.3301 0.4610 -1.7660
C 0.4822 -0.6533 -0.4728
C 1.7318 -0.0320 -1.0228
C 1.7873 -0.8986 0.2045
H -2.3966 0.1756 2.5263
H -0.3732 1.6649 -1.2958
H -1.6351 1.9163 -0.0503
H 0.0377 -1.4694 -1.0265
H 2.1122 -0.4197 -1.9545
H 1.8601 1.0301 -0.8777
H 1.9362 -0.4076 1.1529
H 2.2054 -1.8890 0.1260

17
O=C(O)N(CCl)C1CC1 conformer 3, 4.39 kJ/mol
O -2.2882 1.3379 1.0210
C -1.6395 0.3817 0.6695
O -2.1845 -0.8124 0.3584
N -0.2770 0.3597 0.5552
C 0.4147 1.5525 0.8836
Cl 0.6094 2.6736 -0.5293
C 0.4297 -0.8170 0.1231
C 1.6158 -0.6593 -0.7824
C 0.3379 -1.2510 -1.3059
H -3.1324 -0.6888 0.4788
H 1.4185 1.3201 1.2157
H -0.1419 2.1178 1.6195
H 0.4814 -1.5981 0.8689
H 1.8664 0.3359 -1.1144
H 2.4542 -1.3138 -0.6029
H -0.2562 -0.6285 -1.9567
H 0.2917 -2.3104 -1.5022

17
O=C(O)N(CCl)C1CC1 conformer 4, 6.10 kJ/mol
O -1.8910 1.5603 0.0903
C -1.6959 0.3975 -0.1628
O -2.6826 -0.5237 -0.2410
N -0.4686 -0.1487 -0.4191
C -0.3083 -1.5253 -0.7145
Cl -0.1604 -2.5666 0.7673
C 0.6708 0.7260 -0.3299
C 1.1014 1.2299 1.0094
C 1.9371 0.2099 0.2873
H -3.4924 -0.0399 -0.0472
H -1.1616 -1.9169 -1.2502
H 0.6114 -1.6726 -1.2664
H 0.7635 1.4078 -1.1636
H 0.5294 0.8824 1.8557
H 1.4500 2.2482 1.0696
H 2.8630 0.5261 -0.1668
H 1.9342 -0.7944 0.6819

O=C(O)N(CCl)c1ccc([N+](=O)[O-])cc1

{"conformer": "1", "shape": "O1-C2-O3-H16 2°; O1-C2-N4-C5 -172°; C2-N4-C5-Cl6 79°; C2-N4-C7-C8 44°; C9-C10-N11-O12 -180°", "delta_e_kj_per_mol": 0.00}
{"conformer": "2", "shape": "O1-C2-O3-H16 1°; O1-C2-N4-C5 -8°; C2-N4-C5-Cl6 -81°; C2-N4-C7-C8 -51°; C9-C10-N11-O12 2°", "delta_e_kj_per_mol": 0.98}
{"conformer": "3", "shape": "O1-C2-O3-H16 -1°; O1-C2-N4-C5 -7°; C2-N4-C5-Cl6 -90°; C2-N4-C7-C8 -122°; C9-C10-N11-O12 0°", "delta_e_kj_per_mol": 2.09}
{"conformer": "4", "shape": "O1-C2-O3-H16 178°; O1-C2-N4-C5 7°; C2-N4-C5-Cl6 89°; C2-N4-C7-C8 -59°; C9-C10-N11-O12 1°", "delta_e_kj_per_mol": 22.79}